One bond to hydrogen stretched or pressed, calculated positions (Å) and forces (eV/Å, ±0.009). Atoms in the order of the SMILES, hydrogens last

molecule	bond	relaxed length (Å)	length (Å)	force on H, away from its neighbour (eV/Å)	energy above the relaxed shape (eV)
O=C(CCC(=O)c1ccco1)OC(F)(F)F	C9–H22	1.075	0.946	6.873	0.390

O=C(CCC(=O)c1ccco1)OC(F)(F)F

atom	x (Å)	y (Å)	z (Å)	Fx (eV/Å)	Fy (eV/Å)	Fz (eV/Å)
O1	0.436	-2.076	-0.159	-0.007	0.003	0.019
C2	0.104	-1.929	0.975	0.006	-0.001	-0.036
C3	-0.856	-0.911	1.514	-0.029	-0.024	-0.007
C4	-1.177	0.138	0.471	0.003	-0.008	-0.001
C5	0.034	0.990	0.164	0.000	0.017	-0.026
O6	1.050	0.932	0.828	0.006	-0.002	0.006
C7	-0.063	1.916	-0.966	0.016	0.012	0.026
C8	0.823	2.814	-1.480	-0.087	-0.073	0.014
C9	0.168	3.431	-2.582	-2.450	-4.724	4.053
C10	-1.064	2.863	-2.654	0.043	-0.070	0.109
O11	-1.228	1.939	-1.680	-0.031	-0.006	-0.012
O12	0.545	-2.738	2.011	-0.007	0.016	0.012
C13	1.397	-3.763	1.708	0.003	-0.051	-0.016
F14	2.536	-3.333	1.197	0.002	0.014	-0.001
F15	0.852	-4.628	0.865	0.001	0.005	0.010
F16	1.652	-4.392	2.842	0.000	0.015	0.004
H17	-0.417	-0.470	2.406	0.013	0.011	0.018
H18	-1.755	-1.445	1.823	0.010	0.006	0.001
H19	-1.535	-0.317	-0.452	0.002	-0.001	-0.002
H20	-1.973	0.797	0.822	-0.005	-0.002	0.001
H21	1.814	2.992	-1.104	0.017	0.005	0.006
H22	0.510	4.099	-3.158	2.502	4.855	-4.173
H23	-1.900	3.003	-3.314	-0.007	0.001	-0.006